Conformers (calculated, gas phase, atoms numbered as in the SMILES, hydrogens last, ±0.1 kcal/mol)

CS[C@@]1(S(C)(=O)=O)C[C@H]1/C=C(\C)C#Cc1ccncc1O

| conformer | shape | ΔE (kcal/mol) |
| --- | --- | --- |
| 1 | C1-S2-C3-S4 76°; S2-C3-S4-C5 63°; C8-C9-C10-C11 -150°; C19-C20-O21-H38 180° | 0.00 |
| 2 | C1-S2-C3-S4 76°; S2-C3-S4-C5 63°; C8-C9-C10-C11 -152°; C19-C20-O21-H38 180° | 0.07 |
| 3 | C1-S2-C3-S4 76°; S2-C3-S4-C5 62°; C8-C9-C10-C11 -153°; C19-C20-O21-H38 -180° | 0.66 |
| 4 | C1-S2-C3-S4 -79°; S2-C3-S4-C5 -63°; C8-C9-C10-C11 -157°; C19-C20-O21-H38 -179° | 1.04 |

O/N=C/[C@@]1(COc2ccccc2)CC[C@H]2NCN[C@@H]21

| conformer | shape | ΔE (kcal/mol) |
| --- | --- | --- |
| 1 | H20-O1-N2-C3 180°; N2-C3-C4-C5 112°; C3-C4-C5-O6 62°; C4-C5-O6-C7 180°; C5-O6-C7-C8 -178° | 0.00 |
| 2 | H20-O1-N2-C3 -177°; N2-C3-C4-C5 -145°; C3-C4-C5-O6 64°; C4-C5-O6-C7 180°; C5-O6-C7-C8 -180° | 1.00 |
| 3 | H20-O1-N2-C3 -179°; N2-C3-C4-C5 -3°; C3-C4-C5-O6 -178°; C4-C5-O6-C7 179°; C5-O6-C7-C8 2° | 1.17 |
| 4 | H20-O1-N2-C3 180°; N2-C3-C4-C5 -118°; C3-C4-C5-O6 -58°; C4-C5-O6-C7 179°; C5-O6-C7-C8 -1° | 1.51 |
| 5 | H20-O1-N2-C3 179°; N2-C3-C4-C5 -107°; C3-C4-C5-O6 -173°; C4-C5-O6-C7 -177°; C5-O6-C7-C8 -2° | 1.63 |

O/N=C/[C@@]1(COc2ccccc2)CC[C@H]2NCN[C@H]21

| conformer | shape | ΔE (kcal/mol) |
| --- | --- | --- |
| 1 | H20-O1-N2-C3 179°; N2-C3-C4-C5 -109°; C3-C4-C5-O6 -177°; C4-C5-O6-C7 178°; C5-O6-C7-C8 -178° | 0.00 |
| 2 | H20-O1-N2-C3 -178°; N2-C3-C4-C5 -137°; C3-C4-C5-O6 65°; C4-C5-O6-C7 -179°; C5-O6-C7-C8 178° | 1.78 |
| 3 | H20-O1-N2-C3 -180°; N2-C3-C4-C5 -119°; C3-C4-C5-O6 -62°; C4-C5-O6-C7 -178°; C5-O6-C7-C8 178° | 1.99 |
| 4 | H20-O1-N2-C3 179°; N2-C3-C4-C5 43°; C3-C4-C5-O6 176°; C4-C5-O6-C7 -180°; C5-O6-C7-C8 -2° | 2.06 |
| 5 | H20-O1-N2-C3 -177°; N2-C3-C4-C5 -148°; C3-C4-C5-O6 63°; C4-C5-O6-C7 -179°; C5-O6-C7-C8 0° | 2.26 |

Nc1ccc(CSSCC2CCC2)cc1

| conformer | shape | ΔE (kcal/mol) |
| --- | --- | --- |
| 1 | H16-N1-C2-C3 27°; C4-C5-C6-S7 75°; C5-C6-S7-S8 57°; C6-S7-S8-C9 -90°; S7-S8-C9-C10 180° | 0.00 |
| 2 | H16-N1-C2-C3 156°; C4-C5-C6-S7 -75°; C5-C6-S7-S8 -58°; C6-S7-S8-C9 91°; S7-S8-C9-C10 179° | 0.21 |
| 3 | H16-N1-C2-C3 -27°; C4-C5-C6-S7 68°; C5-C6-S7-S8 67°; C6-S7-S8-C9 -102°; S7-S8-C9-C10 90° | 0.32 |
| 4 | H16-N1-C2-C3 -156°; C4-C5-C6-S7 -77°; C5-C6-S7-S8 -57°; C6-S7-S8-C9 89°; S7-S8-C9-C10 -171° | 0.64 |
| 5 | H16-N1-C2-C3 -156°; C4-C5-C6-S7 -101°; C5-C6-S7-S8 57°; C6-S7-S8-C9 -88°; S7-S8-C9-C10 -168° | 0.80 |

OCCc1ccc(-c2cccs2)[nH]1

| conformer | shape | ΔE (kcal/mol) |
| --- | --- | --- |
| 1 | H14-O1-C2-C3 176°; O1-C2-C3-C4 -67°; C2-C3-C4-C5 -127°; C6-C7-C8-C9 -157°; hydrogen bond N13-H···O1 2.20 Å | 0.00 |
| 2 | H14-O1-C2-C3 -176°; O1-C2-C3-C4 67°; C2-C3-C4-C5 129°; C6-C7-C8-C9 0°; hydrogen bond N13-H···O1 2.19 Å | 0.38 |
| 3 | H14-O1-C2-C3 50°; O1-C2-C3-C4 -61°; C2-C3-C4-C5 93°; C6-C7-C8-C9 -158° | 1.14 |
| 4 | H14-O1-C2-C3 51°; O1-C2-C3-C4 -61°; C2-C3-C4-C5 92°; C6-C7-C8-C9 2° | 1.43 |
| 5 | H14-O1-C2-C3 60°; O1-C2-C3-C4 -60°; C2-C3-C4-C5 -50°; C6-C7-C8-C9 -157° | 1.71 |

C=C[C@@H](N/C=C/c1ccc(Cl)cc1)SC

| conformer | shape | ΔE (kcal/mol) |
| --- | --- | --- |
| 1 | C1-C2-C3-N4 -11°; C2-C3-N4-C5 -79°; C3-N4-C5-C6 16°; C5-C6-C7-C8 162°; C2-C3-S14-C15 -58° | 0.00 |
| 2 | C1-C2-C3-N4 3°; C2-C3-N4-C5 -169°; C3-N4-C5-C6 8°; C5-C6-C7-C8 -21°; C2-C3-S14-C15 -71° | 0.30 |
| 3 | C1-C2-C3-N4 -2°; C2-C3-N4-C5 -75°; C3-N4-C5-C6 151°; C5-C6-C7-C8 -19°; C2-C3-S14-C15 167° | 0.72 |
| 4 | C1-C2-C3-N4 6°; C2-C3-N4-C5 -138°; C3-N4-C5-C6 13°; C5-C6-C7-C8 161°; C2-C3-S14-C15 172° | 1.37 |